Calculated bond lengths and angles (gas phase, atoms numbered as in the SMILES, hydrogens last)

**C=CO[C@H](/C=C\CC(=O)O)c1ccc(C#N)cc1**

bond: length (Å)
C1=C2: 1.333
C2-O3: 1.360
O3-C4: 1.424
C4-C5: 1.499
C5=C6: 1.334
C6-C7: 1.507
C7-C8: 1.506
C8=O9: 1.204
C8-O10: 1.345
C4-C11: 1.515
C11:C12: 1.393
C12:C13: 1.387
C13:C14: 1.396
C14-C15: 1.434
C15#N16: 1.158
C14:C17: 1.396
C17:C18: 1.387
C18:C11: 1.393

angle: value (degrees)
C1-C2-O3: 128.1
C2-O3-C4: 116.6
O3-C4-C5: 106.1
O3-C4-C11: 112.0
C5-C4-C11: 109.7
C4-C5-C6: 126.1
C5-C6-C7: 125.7
C6-C7-C8: 109.9
C7-C8-O9: 125.1
C7-C8-O10: 112.0
O9-C8-O10: 122.9
C4-C11-C12: 119.6
C4-C11-C18: 120.5
C12-C11-C18: 119.8

**O=C[C@H]1CO[C@H](C(=O)O)C1**

bond: length (Å)
O1=C2: 1.205
C2-C3: 1.511
C3-C4: 1.524
C4-O5: 1.426
O5-C6: 1.436
C6-C7: 1.523
C7=O8: 1.198
C7-O9: 1.339
C6-C10: 1.537
C10-C3: 1.524

angle: value (degrees)
O1-C2-C3: 124.3
C2-C3-C4: 109.0
C2-C3-C10: 112.5
C4-C3-C10: 101.8
C3-C4-O5: 103.8
C4-O5-C6: 108.3
O5-C6-C7: 110.6
O5-C6-C10: 107.3
C7-C6-C10: 112.2
C6-C7-O8: 122.4
C6-C7-O9: 114.7
O8-C7-O9: 122.9
C6-C10-C3: 102.8

**N[C@H](Cl)C(=O)NCCl**

bond: length (Å)
N1-C2: 1.395
C2-Cl3: 1.859
C2-C4: 1.524
C4=O5: 1.211
C4-N6: 1.360
N6-C7: 1.417
C7-Cl8: 1.801

angle: value (degrees)
N1-C2-Cl3: 115.1
N1-C2-C4: 109.5
Cl3-C2-C4: 104.6
C2-C4-O5: 121.3
C2-C4-N6: 114.8
O5-C4-N6: 123.9
C4-N6-C7: 121.3
N6-C7-Cl8: 112.5

**C/C=C\OCC=O**

bond: length (Å)
C1-C2: 1.494
C2=C3: 1.331
C3-O4: 1.371
O4-C5: 1.410
C5-C6: 1.514
C6=O7: 1.204

angle: value (degrees)
C1-C2-C3: 124.7
C2-C3-O4: 122.1
C3-O4-C5: 113.7
O4-C5-C6: 111.8
C5-C6-O7: 122.9